Electron affinities of radicals (computed, isolated molecules, 298.15 K, ±2 kJ/mol)

radical: anion | electron affinity (kJ/mol)
[C]#CC1CCCC1C=O: [C-]#CC1CCCC1C=O | 312.7
C#CC1CCC[C]1C=O: C#CC1CCC[C-]1C=O | 167.5
[NH]C(=O)c1ccc(C(N)=O)nn1: [NH-]C(=O)c1ccc(C(N)=O)nn1 | 328.2
FC(F)(F)C1=N[N]C(c2ccccc2)=C1: FC(F)(F)c1cc(-c2ccccc2)[n-]n1 | 340.8
CC(C)C1C[N]CCO1: CC(C)C1C[N-]CCO1 | 91.1
CN(C)C[N]C(=O)CO: CN(C)C[N-]C(=O)CO | 305.5
CN(C)CNC(=O)[CH]O: CN(C)CNC(=O)[CH-]O | 106.0
CN(C)CNC(=O)C[O]: CN(C)CNC(=O)C[O-] | 257.2
CSc1cc(C[O])ccn1: CSc1cc(C[O-])ccn1 | 236.1